Calculated effects of one substituent (gas phase, 298.15 K, machine-learned potential, ±2 kJ/mol)

**Bond dissociation enthalpy**

| substituent | molecule | product | bond dissociation enthalpy (kJ/mol) |
| --- | --- | --- | --- |
| cyano | N#CCPCCl | [CH2]C#N + [PH]CCl | 279.2 |
| cyanomethyl | N#CCCPCCl | [CH2]CC#N + [PH]CCl | 309.7 |
| methoxy | COCPCCl | [CH2]OC + [PH]CCl | 286.5 |
| ethynyl | C#CCPCCl | C#C[CH2] + [PH]CCl | 264.2 |
| methoxymethyl | COCCPCCl | [CH2]COC + [PH]CCl | 314.9 |
| phenyl | ClCPCc1ccccc1 | [PH]CCl + [CH2]c1ccccc1 | 265.7 |
| acetamido | CC(=O)NCPCCl | [CH2]NC(C)=O + [PH]CCl | 276.4 |
| silyl | [SiH3]CPCCl | [CH2][SiH3] + [PH]CCl | 307.6 |
| H | CPCCl | [CH3] + [PH]CCl | 313.7 |

| substituent | molecule | product | bond dissociation enthalpy (kJ/mol) |
| --- | --- | --- | --- |
| mercapto | CC(=O)Oc1ccccc1S | CC(=O)Oc1ccc[c]c1S + [H] | 474.1 |
| acetoxy | CC(=O)Oc1ccccc1OC(C)=O | CC(=O)Oc1[c]cccc1OC(C)=O + [H] | 478.0 |
| hydroxy | CC(=O)Oc1ccccc1O | CC(=O)Oc1ccc[c]c1O + [H] | 480.3 |
| cyclopropyl | CC(=O)Oc1ccccc1C1CC1 | CC(=O)Oc1ccc[c]c1C1CC1 + [H] | 470.8 |
| dimethylamino | CC(=O)Oc1ccccc1N(C)C | CC(=O)Oc1ccc[c]c1N(C)C + [H] | 470.1 |
| tert-butyl | CC(=O)Oc1ccccc1C(C)(C)C | CC(=O)Oc1ccc[c]c1C(C)(C)C + [H] | 463.6 |
| phenyl | CC(=O)Oc1ccccc1-c1ccccc1 | CC(=O)Oc1ccc[c]c1-c1ccccc1 + [H] | 473.1 |
| cyano | CC(=O)Oc1ccccc1C#N | CC(=O)Oc1ccc[c]c1C#N + [H] | 479.9 |
| carbamoyl | CC(=O)Oc1ccccc1C(N)=O | CC(=O)Oc1ccc[c]c1C(N)=O + [H] | 467.2 |
| acetyl | CC(=O)Oc1ccccc1C(C)=O | CC(=O)Oc1ccc[c]c1C(C)=O + [H] | 465.7 |
| acetamido | CC(=O)Nc1ccccc1OC(C)=O | CC(=O)Nc1[c]cccc1OC(C)=O + [H] | 475.2 |
| ethyl | CCc1ccccc1OC(C)=O | CCc1[c]cccc1OC(C)=O + [H] | 471.1 |

**Proton affinity**

| substituent | molecule | product | proton affinity (kJ/mol) |
| --- | --- | --- | --- |
| methylsulfonyl | CC(=O)CNC(=O)NCS(C)(=O)=O | CC(=O)CNC(=[OH+])NCS(C)(=O)=O | 900.8 |
| cyano | CC(=O)CNC(=O)NCC#N | CC(=O)CNC(=[OH+])NCC#N | 895.7 |
| nitro | CC(=O)CNC(=O)NC[N+](=O)[O-] | CC(=O)CNC(=[OH+])NC[N+](=O)[O-] | 889.2 |
| acetyl | CC(=O)CNC(=O)NCC(C)=O | CC(=O)CNC(=[OH+])NCC(C)=O | 935.3 |
| phenyl | CC(=O)CNC(=O)NCc1ccccc1 | CC(=O)CNC(=[OH+])NCc1ccccc1 | 947.0 |
| ethyl | CCCNC(=O)NCC(C)=O | CCCNC(=[OH+])NCC(C)=O | 938.0 |
| mercapto | CC(=O)CNC(=O)NCS | CC(=O)CNC(=[OH+])NCS | 923.8 |
| carboxy | CC(=O)CNC(=O)NCC(=O)O | CC(=O)CNC(=[OH+])NCC(=O)O | 929.7 |
| aminomethyl | CC(=O)CNC(=O)NCCN | CC(=O)CNC(=[OH+])NCCN | 987.9 |
| methyl | CCNC(=O)NCC(C)=O | CCNC(=[OH+])NCC(C)=O | 934.9 |
| methoxy | COCNC(=O)NCC(C)=O | COCNC(=[OH+])NCC(C)=O | 938.3 |
| ethynyl | C#CCNC(=O)NCC(C)=O | C#CCNC(=[OH+])NCC(C)=O | 930.9 |